**Calculated conformers (gas phase, atoms numbered as in the SMILES, hydrogens last, machine-learned potential, ±0.004 eV)**

**CC(C)(C)[C@H]1CCC[C@@H]([N+](=O)[O-])[C@@H]1Oc1snnc1Cl**

conformer	shape	ΔE (eV)
1	C1-C2-C5-C6 50°; C8-C9-N10-O11 -102°; C9-C13-O14-C15 118°; C13-O14-C15-S16 -13°; C2 on C5 equatorial; N10 on C9 equatorial; O14 on C13 equatorial	0.000
2	C1-C2-C5-C6 42°; C8-C9-N10-O11 63°; C9-C13-O14-C15 -53°; C13-O14-C15-S16 -39°; C2 on C5 equatorial; N10 on C9 equatorial; O14 on C13 equatorial	0.077
3	C1-C2-C5-C6 45°; C8-C9-N10-O11 -119°; C9-C13-O14-C15 -65°; C13-O14-C15-S16 0°; C2 on C5 equatorial; N10 on C9 equatorial; O14 on C13 equatorial	0.078
4	C1-C2-C5-C6 -176°; C8-C9-N10-O11 -108°; C9-C13-O14-C15 88°; C13-O14-C15-S16 -137°; C2 on C5 equatorial; N10 on C9 equatorial; O14 on C13 equatorial	0.096
5	C1-C2-C5-C6 43°; C8-C9-N10-O11 59°; C9-C13-O14-C15 82°; C13-O14-C15-S16 -143°; C2 on C5 equatorial; N10 on C9 equatorial; O14 on C13 equatorial	0.125

**O=C(NC1CCCC1)c1nnc[nH]1**

conformer	shape	ΔE (eV)
1	O1-C2-N3-C4 1°; C2-N3-C4-C5 -78°; O1-C2-C9-N10 180°	0.000
2	O1-C2-N3-C4 -2°; C2-N3-C4-C5 -85°; O1-C2-C9-N10 179°	0.001
3	O1-C2-N3-C4 -1°; C2-N3-C4-C5 -81°; O1-C2-C9-N10 179°	0.015
4	O1-C2-N3-C4 -1°; C2-N3-C4-C5 -65°; O1-C2-C9-N10 -180°	0.026

**CC#CC(=N)CF**

conformer	shape	ΔE (eV)
1	C3-C4-C6-F7 180°	0.000
2	C3-C4-C6-F7 -44°	0.039

**CC#CC[C@H](F)NC(C)=O**

conformer	shape	ΔE (eV)
1	C3-C4-C5-F6 71°; C4-C5-N7-C8 -152°; C5-N7-C8-C9 -172°	0.000
2	C3-C4-C5-F6 -176°; C4-C5-N7-C8 -147°; C5-N7-C8-C9 179°	0.044
3	C3-C4-C5-F6 71°; C4-C5-N7-C8 -167°; C5-N7-C8-C9 14°	0.051
4	C3-C4-C5-F6 -61°; C4-C5-N7-C8 -167°; C5-N7-C8-C9 14°	0.112
5	C3-C4-C5-F6 -175°; C4-C5-N7-C8 51°; C5-N7-C8-C9 173°	0.145

**C#CCN(C)/C=C/CCl**

conformer	shape	ΔE (eV)
1	C2-C3-N4-C5 -65°; C3-N4-C6-C7 -148°; C6-C7-C8-Cl9 109°	0.000
2	C2-C3-N4-C5 -66°; C3-N4-C6-C7 -149°; C6-C7-C8-Cl9 -115°	0.011
3	C2-C3-N4-C5 -69°; C3-N4-C6-C7 7°; C6-C7-C8-Cl9 -108°	0.018
4	C2-C3-N4-C5 -70°; C3-N4-C6-C7 8°; C6-C7-C8-Cl9 113°	0.028

**C#CCN(C)/C=C\CCl**

conformer	shape	ΔE (eV)
1	C2-C3-N4-C5 68°; C3-N4-C6-C7 -5°; C6-C7-C8-Cl9 -88°	0.000
2	C2-C3-N4-C5 -68°; C3-N4-C6-C7 -154°; C6-C7-C8-Cl9 -90°	0.031
3	C2-C3-N4-C5 -67°; C3-N4-C6-C7 -172°; C6-C7-C8-Cl9 101°	0.087